Calculated effects of one substituent (isolated molecules, 298.15 K, ±0.6 kcal/mol):

Bond dissociation enthalpy:

substituent: molecule | product | bond dissociation enthalpy (kcal/mol)
dimethylamino: CN(C)c1ccc(C(F)(F)F)o1 | CN(C)c1c[c]c(C(F)(F)F)o1 + [H] | 120.5
amino: Nc1ccc(C(F)(F)F)o1 | Nc1c[c]c(C(F)(F)F)o1 + [H] | 120.7
methoxy: COc1ccc(C(F)(F)F)o1 | COc1c[c]c(C(F)(F)F)o1 + [H] | 120.8
methylthio: CSc1ccc(C(F)(F)F)o1 | CSc1c[c]c(C(F)(F)F)o1 + [H] | 120.8
tert-butyl: CC(C)(C)c1ccc(C(F)(F)F)o1 | CC(C)(C)c1c[c]c(C(F)(F)F)o1 + [H] | 120.8
cyclopropyl: FC(F)(F)c1ccc(C2CC2)o1 | FC(F)(F)c1[c]cc(C2CC2)o1 + [H] | 120.9
benzyl: FC(F)(F)c1ccc(Cc2ccccc2)o1 | FC(F)(F)c1[c]cc(Cc2ccccc2)o1 + [H] | 120.9
isopropyl: CC(C)c1ccc(C(F)(F)F)o1 | CC(C)c1c[c]c(C(F)(F)F)o1 + [H] | 120.9
ethyl: CCc1ccc(C(F)(F)F)o1 | CCc1c[c]c(C(F)(F)F)o1 + [H] | 120.9
aminomethyl: NCc1ccc(C(F)(F)F)o1 | NCc1c[c]c(C(F)(F)F)o1 + [H] | 120.9
hydroxy: Oc1ccc(C(F)(F)F)o1 | Oc1c[c]c(C(F)(F)F)o1 + [H] | 120.9
methyl: Cc1ccc(C(F)(F)F)o1 | Cc1c[c]c(C(F)(F)F)o1 + [H] | 121.0
acetamido: CC(=O)Nc1ccc(C(F)(F)F)o1 | CC(=O)Nc1c[c]c(C(F)(F)F)o1 + [H] | 121.0
acetoxy: CC(=O)Oc1ccc(C(F)(F)F)o1 | CC(=O)Oc1c[c]c(C(F)(F)F)o1 + [H] | 121.0
mercapto: FC(F)(F)c1ccc(S)o1 | FC(F)(F)c1[c]cc(S)o1 + [H] | 121.0
phenyl: FC(F)(F)c1ccc(-c2ccccc2)o1 | FC(F)(F)c1[c]cc(-c2ccccc2)o1 + [H] | 121.1
hydroxymethyl: OCc1ccc(C(F)(F)F)o1 | OCc1c[c]c(C(F)(F)F)o1 + [H] | 121.1
vinyl: C=Cc1ccc(C(F)(F)F)o1 | C=Cc1c[c]c(C(F)(F)F)o1 + [H] | 121.1
bromo: FC(F)(F)c1ccc(Br)o1 | FC(F)(F)c1[c]cc(Br)o1 + [H] | 121.1
H: FC(F)(F)c1ccco1 | FC(F)(F)c1[c]cco1 + [H] | 121.2
chloro: FC(F)(F)c1ccc(Cl)o1 | FC(F)(F)c1[c]cc(Cl)o1 + [H] | 121.2
fluoro: Fc1ccc(C(F)(F)F)o1 | Fc1c[c]c(C(F)(F)F)o1 + [H] | 121.3
acetyl: CC(=O)c1ccc(C(F)(F)F)o1 | CC(=O)c1c[c]c(C(F)(F)F)o1 + [H] | 121.3
ethynyl: C#Cc1ccc(C(F)(F)F)o1 | C#Cc1c[c]c(C(F)(F)F)o1 + [H] | 121.3
carbamoyl: NC(=O)c1ccc(C(F)(F)F)o1 | NC(=O)c1c[c]c(C(F)(F)F)o1 + [H] | 121.4
formyl: O=Cc1ccc(C(F)(F)F)o1 | O=Cc1c[c]c(C(F)(F)F)o1 + [H] | 121.4
methoxycarbonyl: COC(=O)c1ccc(C(F)(F)F)o1 | COC(=O)c1c[c]c(C(F)(F)F)o1 + [H] | 121.5
methylsulfonyl: CS(=O)(=O)c1ccc(C(F)(F)F)o1 | CS(=O)(=O)c1c[c]c(C(F)(F)F)o1 + [H] | 121.5
carboxy: O=C(O)c1ccc(C(F)(F)F)o1 | O=C(O)c1c[c]c(C(F)(F)F)o1 + [H] | 121.6
nitro: O=[N+]([O-])c1ccc(C(F)(F)F)o1 | O=[N+]([O-])c1c[c]c(C(F)(F)F)o1 + [H] | 121.8
trifluoromethyl: FC(F)(F)c1ccc(C(F)(F)F)o1 | FC(F)(F)c1[c]cc(C(F)(F)F)o1 + [H] | 121.9
cyano: N#Cc1ccc(C(F)(F)F)o1 | N#Cc1c[c]c(C(F)(F)F)o1 + [H] | 122.0

tert-butyl: C=Cc1nc2ccc(C(C)(C)C)cc2[nH]1 | C=Cc1nc2ccc(C(C)(C)C)[c]c2[nH]1 + [H] | 112.2
dimethylamino: C=Cc1nc2ccc(N(C)C)cc2[nH]1 | C=Cc1nc2ccc(N(C)C)[c]c2[nH]1 + [H] | 112.4
carbamoyl: C=Cc1nc2ccc(C(N)=O)cc2[nH]1 | C=Cc1nc2ccc(C(N)=O)[c]c2[nH]1 + [H] | 112.7
isopropyl: C=Cc1nc2ccc(C(C)C)cc2[nH]1 | C=Cc1nc2ccc(C(C)C)[c]c2[nH]1 + [H] | 113.0
vinyl: C=Cc1ccc2nc(C=C)[nH]c2c1 | C=Cc1[c]c2[nH]c(C=C)nc2cc1 + [H] | 113.1
acetyl: C=Cc1nc2ccc(C(C)=O)cc2[nH]1 | C=Cc1nc2ccc(C(C)=O)[c]c2[nH]1 + [H] | 113.2
cyclopropyl: C=Cc1nc2ccc(C3CC3)cc2[nH]1 | C=Cc1nc2ccc(C3CC3)[c]c2[nH]1 + [H] | 113.2
ethyl: C=Cc1nc2ccc(CC)cc2[nH]1 | C=Cc1nc2ccc(CC)[c]c2[nH]1 + [H] | 113.4
methyl: C=Cc1nc2ccc(C)cc2[nH]1 | C=Cc1nc2ccc(C)[c]c2[nH]1 + [H] | 113.4
H: C=Cc1nc2ccccc2[nH]1 | C=Cc1nc2ccc[c]c2[nH]1 + [H] | 113.4
phenyl: C=Cc1nc2ccc(-c3ccccc3)cc2[nH]1 | C=Cc1nc2ccc(-c3ccccc3)[c]c2[nH]1 + [H] | 113.5
aminomethyl: C=Cc1nc2ccc(CN)cc2[nH]1 | C=Cc1nc2ccc(CN)[c]c2[nH]1 + [H] | 113.6
benzyl: C=Cc1nc2ccc(Cc3ccccc3)cc2[nH]1 | C=Cc1nc2ccc(Cc3ccccc3)[c]c2[nH]1 + [H] | 113.6
methoxy: C=Cc1nc2ccc(OC)cc2[nH]1 | C=Cc1nc2ccc(OC)[c]c2[nH]1 + [H] | 113.6
acetoxy: C=Cc1nc2ccc(OC(C)=O)cc2[nH]1 | C=Cc1nc2ccc(OC(C)=O)[c]c2[nH]1 + [H] | 113.7
mercapto: C=Cc1nc2ccc(S)cc2[nH]1 | C=Cc1nc2ccc(S)[c]c2[nH]1 + [H] | 113.8
hydroxymethyl: C=Cc1nc2ccc(CO)cc2[nH]1 | C=Cc1nc2ccc(CO)[c]c2[nH]1 + [H] | 114.0
acetamido: C=Cc1nc2ccc(NC(C)=O)cc2[nH]1 | C=Cc1nc2ccc(NC(C)=O)[c]c2[nH]1 + [H] | 114.1
methylthio: C=Cc1nc2ccc(SC)cc2[nH]1 | C=Cc1nc2ccc(SC)[c]c2[nH]1 + [H] | 114.2
amino: C=Cc1nc2ccc(N)cc2[nH]1 | C=Cc1nc2ccc(N)[c]c2[nH]1 + [H] | 114.2
formyl: C=Cc1nc2ccc(C=O)cc2[nH]1 | C=Cc1nc2ccc(C=O)[c]c2[nH]1 + [H] | 114.6
hydroxy: C=Cc1nc2ccc(O)cc2[nH]1 | C=Cc1nc2ccc(O)[c]c2[nH]1 + [H] | 114.6
methoxycarbonyl: C=Cc1nc2ccc(C(=O)OC)cc2[nH]1 | C=Cc1nc2ccc(C(=O)OC)[c]c2[nH]1 + [H] | 114.7
bromo: C=Cc1nc2ccc(Br)cc2[nH]1 | C=Cc1nc2ccc(Br)[c]c2[nH]1 + [H] | 114.7
carboxy: C=Cc1nc2ccc(C(=O)O)cc2[nH]1 | C=Cc1nc2ccc(C(=O)O)[c]c2[nH]1 + [H] | 114.7
ethynyl: C#Cc1ccc2nc(C=C)[nH]c2c1 | C#Cc1[c]c2[nH]c(C=C)nc2cc1 + [H] | 114.8
trifluoromethyl: C=Cc1nc2ccc(C(F)(F)F)cc2[nH]1 | C=Cc1nc2ccc(C(F)(F)F)[c]c2[nH]1 + [H] | 114.9
cyano: C=Cc1nc2ccc(C#N)cc2[nH]1 | C=Cc1nc2ccc(C#N)[c]c2[nH]1 + [H] | 115.2
chloro: C=Cc1nc2ccc(Cl)cc2[nH]1 | C=Cc1nc2ccc(Cl)[c]c2[nH]1 + [H] | 115.2
methylsulfonyl: C=Cc1nc2ccc(S(C)(=O)=O)cc2[nH]1 | C=Cc1nc2ccc(S(C)(=O)=O)[c]c2[nH]1 + [H] | 115.4
fluoro: C=Cc1nc2ccc(F)cc2[nH]1 | C=Cc1nc2ccc(F)[c]c2[nH]1 + [H] | 116.0
nitro: C=Cc1nc2ccc([N+](=O)[O-])cc2[nH]1 | C=Cc1nc2ccc([N+](=O)[O-])[c]c2[nH]1 + [H] | 116.2

Proton affinity:

substituent: molecule | product | proton affinity (kcal/mol)
cyano: N#Cc1nccc(N)n1 | N#Cc1nc(N)cc[nH+]1 | 214.1
nitro: Nc1ccnc([N+](=O)[O-])n1 | Nc1cc[nH+]c([N+](=O)[O-])n1 | 215.8
trifluoromethyl: Nc1ccnc(C(F)(F)F)n1 | Nc1cc[nH+]c(C(F)(F)F)n1 | 218.6
fluoro: Nc1ccnc(F)n1 | Nc1cc[nH+]c(F)n1 | 218.7
chloro: Nc1ccnc(Cl)n1 | Nc1cc[nH+]c(Cl)n1 | 222.3
methylsulfonyl: CS(=O)(=O)c1nccc(N)n1 | CS(=O)(=O)c1nc(N)cc[nH+]1 | 222.4
bromo: Nc1ccnc(Br)n1 | Nc1cc[nH+]c(Br)n1 | 223.1
carboxy: Nc1ccnc(C(=O)O)n1 | Nc1cc[nH+]c(C(=O)O)n1 | 224.8
formyl: Nc1ccnc(C=O)n1 | Nc1cc[nH+]c(C=O)n1 | 226.2
mercapto: Nc1ccnc(S)n1 | Nc1cc[nH+]c(S)n1 | 226.4
H: Nc1ccncn1 | Nc1cc[nH+]cn1 | 226.9
ethynyl: C#Cc1nccc(N)n1 | C#Cc1nc(N)cc[nH+]1 | 227.8
hydroxy: Nc1ccnc(O)n1 | Nc1cc[nH+]c(O)n1 | 228.2
acetoxy: CC(=O)Oc1nccc(N)n1 | CC(=O)Oc1nc(N)cc[nH+]1 | 230.6
methylthio: CSc1nccc(N)n1 | CSc1nc(N)cc[nH+]1 | 230.8
acetyl: CC(=O)c1nccc(N)n1 | CC(=O)c1nc(N)cc[nH+]1 | 231.1
vinyl: C=Cc1nccc(N)n1 | C=Cc1nc(N)cc[nH+]1 | 231.1
methyl: Cc1nccc(N)n1 | Cc1nc(N)cc[nH+]1 | 231.5
methoxycarbonyl: COC(=O)c1nccc(N)n1 | COC(=O)c1nc(N)cc[nH+]1 | 231.6
carbamoyl: NC(=O)c1nccc(N)n1 | NC(=O)c1nc(N)cc[nH+]1 | 231.8
amino: Nc1ccnc(N)n1 | Nc1cc[nH+]c(N)n1 | 231.9
hydroxymethyl: Nc1ccnc(CO)n1 | Nc1cc[nH+]c(CO)n1 | 232.2
ethyl: CCc1nccc(N)n1 | CCc1nc(N)cc[nH+]1 | 232.4
phenyl: Nc1ccnc(-c2ccccc2)n1 | Nc1cc[nH+]c(-c2ccccc2)n1 | 232.5
methoxy: COc1nccc(N)n1 | COc1nc(N)cc[nH+]1 | 232.6
isopropyl: CC(C)c1nccc(N)n1 | CC(C)c1nc(N)cc[nH+]1 | 233.3
cyclopropyl: Nc1ccnc(C2CC2)n1 | Nc1cc[nH+]c(C2CC2)n1 | 234.0
tert-butyl: CC(C)(C)c1nccc(N)n1 | CC(C)(C)c1nc(N)cc[nH+]1 | 234.5
benzyl: Nc1ccnc(Cc2ccccc2)n1 | Nc1cc[nH+]c(Cc2ccccc2)n1 | 236.3
dimethylamino: CN(C)c1nccc(N)n1 | CN(C)c1nc(N)cc[nH+]1 | 237.4
aminomethyl: NCc1nccc(N)n1 | NCc1nc(N)cc[nH+]1 | 238.4